Computed enthalpies of isomers (gas phase, 298.15 K, from a machine-learned potential, ±0.3 kcal/mol)

C13H15F3O3

| isomer | relative enthalpy (kcal/mol) |
| --- | --- |
| C[C@@H](c1cccc(OCOC(F)(F)F)c1)[C@@H]1CCO1 | 0.0 |
| C[C@@H](c1cccc(OCOC(F)(F)F)c1)[C@H]1CCO1 | 0.1 |

C7H10FN5O4

| isomer | relative enthalpy (kcal/mol) |
| --- | --- |
| CC(=O)c1[nH]ncc1NN[C@@H]([C@@H](O)F)[N+](=O)[O-] | 0.0 |
| CC(=O)c1[nH]ncc1NN[C@@H]([C@H](O)F)[N+](=O)[O-] | 2.1 |

C10H15N3

| isomer | relative enthalpy (kcal/mol) |
| --- | --- |
| c1n[nH]c2c1CC[C@@H]1CCNC[C@@H]21 | 0.0 |
| c1n[nH]c2c1CC[C@@H]1CCNC[C@H]21 | 1.6 |

C9H16N2O3S3

| isomer | relative enthalpy (kcal/mol) |
| --- | --- |
| O=[N+]([O-])[C@@H]1C[C@@H]2C[C@@H](NO)S[C@H](SCS)[C@H]2C1 | 0.0 |
| O=[N+]([O-])[C@@H]1C[C@@H]2C[C@H](NO)S[C@@H](SCS)[C@H]2C1 | 0.9 |
| O=[N+]([O-])[C@@H]1C[C@@H]2C[C@@H](NO)S[C@H](SCS)[C@@H]2C1 | 1.8 |
| O=[N+]([O-])[C@@H]1C[C@@H]2C[C@@H](NO)S[C@@H](SCS)[C@@H]2C1 | 2.0 |